# Conformers, computed (isolated molecules, atoms numbered as in the SMILES, hydrogens last, machine-learned potential, ±0.4 kJ/mol)

## C=C[C@@H](N/C=C\S)C1CC1

conformer: shape | relative energy (kJ/mol)
1: C1-C2-C3-N4 123°; C2-C3-N4-C5 -64°; C3-N4-C5-C6 -152°; C5-C6-S7-H18 117°; C2-C3-C8-C9 157° | 0.0
2: C1-C2-C3-N4 -4°; C2-C3-N4-C5 -72°; C3-N4-C5-C6 157°; C5-C6-S7-H18 81°; C2-C3-C8-C9 155° | 1.0
3: C1-C2-C3-N4 117°; C2-C3-N4-C5 -59°; C3-N4-C5-C6 157°; C5-C6-S7-H18 83°; C2-C3-C8-C9 156° | 4.1
4: C1-C2-C3-N4 12°; C2-C3-N4-C5 72°; C3-N4-C5-C6 152°; C5-C6-S7-H18 83°; C2-C3-C8-C9 155° | 5.4
5: C1-C2-C3-N4 126°; C2-C3-N4-C5 71°; C3-N4-C5-C6 -152°; C5-C6-S7-H18 -84°; C2-C3-C8-C9 -26° | 6.7

## C=C[C@@H](N/C=C/S)P(C)C

1: C1-C2-C3-N4 142°; C2-C3-N4-C5 -74°; C3-N4-C5-C6 12°; C5-C6-S7-H18 -112°; C2-C3-P8-C9 -37° | 0.0
2: C1-C2-C3-N4 129°; C2-C3-N4-C5 -68°; C3-N4-C5-C6 -12°; C5-C6-S7-H18 107°; C2-C3-P8-C9 62° | 1.5
3: C1-C2-C3-N4 -4°; C2-C3-N4-C5 -77°; C3-N4-C5-C6 156°; C5-C6-S7-H18 -108°; C2-C3-P8-C9 178° | 5.3
4: C1-C2-C3-N4 -6°; C2-C3-N4-C5 -73°; C3-N4-C5-C6 146°; C5-C6-S7-H18 1°; C2-C3-P8-C9 -81° | 15.3

## C=C[C@@H](N/C=C/S)S(C)(=O)=O

1: C1-C2-C3-N4 -7°; C2-C3-N4-C5 -79°; C3-N4-C5-C6 15°; C5-C6-S7-H19 -118°; C2-C3-S8-C9 -53°; hydrogen bond N4-H···O11 2.24 Å | 0.0
2: C1-C2-C3-N4 159°; C2-C3-N4-C5 -71°; C3-N4-C5-C6 11°; C5-C6-S7-H19 -116°; C2-C3-S8-C9 -48°; hydrogen bond N4-H···O11 2.22 Å | 2.6
3: C1-C2-C3-N4 2°; C2-C3-N4-C5 -79°; C3-N4-C5-C6 152°; C5-C6-S7-H19 118°; C2-C3-S8-C9 168° | 2.6
4: C1-C2-C3-N4 159°; C2-C3-N4-C5 -72°; C3-N4-C5-C6 10°; C5-C6-S7-H19 7°; C2-C3-S8-C9 -48°; hydrogen bond N4-H···O10 2.22 Å | 9.1

## C=C[C@@H](N/C=C/S)c1ccc([N+](=O)[O-])cc1

1: C1-C2-C3-N4 -5°; C2-C3-N4-C5 -84°; C3-N4-C5-C6 17°; C5-C6-S7-H24 -113°; C2-C3-C8-C9 135° | 0.0
2: C1-C2-C3-N4 134°; C2-C3-N4-C5 -78°; C3-N4-C5-C6 13°; C5-C6-S7-H24 -114°; C2-C3-C8-C9 106° | 3.3
3: C1-C2-C3-N4 119°; C2-C3-N4-C5 -176°; C3-N4-C5-C6 148°; C5-C6-S7-H24 -113°; C2-C3-C8-C9 -81° | 3.7
4: C1-C2-C3-N4 120°; C2-C3-N4-C5 -172°; C3-N4-C5-C6 137°; C5-C6-S7-H24 -3°; C2-C3-C8-C9 94° | 10.3
5: C1-C2-C3-N4 -13°; C2-C3-N4-C5 -176°; C3-N4-C5-C6 134°; C5-C6-S7-H24 -1°; C2-C3-C8-C9 104° | 12.5

## C=C[C@@H](N/C=C/SC)B(O)O

1: C1-C2-C3-N4 129°; C2-C3-N4-C5 -168°; C3-N4-C5-C6 -13°; C5-C6-S7-C8 -119°; C2-C3-B9-O10 87° | 0.0
2: C1-C2-C3-N4 136°; C2-C3-N4-C5 -71°; C3-N4-C5-C6 -155°; C5-C6-S7-C8 110°; C2-C3-B9-O10 -146° | 5.0
3: C1-C2-C3-N4 126°; C2-C3-N4-C5 177°; C3-N4-C5-C6 16°; C5-C6-S7-C8 110°; C2-C3-B9-O10 -81° | 16.0

## C=C[C@@H](N/C=C\SC)C(=O)OC

1: C1-C2-C3-N4 -8°; C2-C3-N4-C5 -68°; C3-N4-C5-C6 158°; C5-C6-S7-C8 76°; C2-C3-C9-O10 -105° | 0.0
2: C1-C2-C3-N4 6°; C2-C3-N4-C5 -166°; C3-N4-C5-C6 -147°; C5-C6-S7-C8 107°; C2-C3-C9-O10 78° | 3.1
3: C1-C2-C3-N4 121°; C2-C3-N4-C5 -72°; C3-N4-C5-C6 -157°; C5-C6-S7-C8 -76°; C2-C3-C9-O10 -126° | 4.0
4: C1-C2-C3-N4 132°; C2-C3-N4-C5 -171°; C3-N4-C5-C6 -142°; C5-C6-S7-C8 99°; C2-C3-C9-O10 -88° | 4.3
5: C1-C2-C3-N4 17°; C2-C3-N4-C5 72°; C3-N4-C5-C6 152°; C5-C6-S7-C8 81°; C2-C3-C9-O10 3° | 8.7